Calculated effects of one substituent (isolated molecules, 298.15 K, ±0.6 kcal/mol)

Bond dissociation enthalpy

substituent,molecule,product,bond dissociation enthalpy (kcal/mol)
amino,CC(=O)c1cnccc1N,CC(=O)c1[c]nccc1N + [H],105.1
ethyl,CCc1ccncc1C(C)=O,CCc1ccn[c]c1C(C)=O + [H],105.4
tert-butyl,CC(=O)c1cnccc1C(C)(C)C,CC(=O)c1[c]nccc1C(C)(C)C + [H],106.3
methylsulfonyl,CC(=O)c1cnccc1S(C)(=O)=O,CC(=O)c1[c]nccc1S(C)(=O)=O + [H],107.5
methoxy,COc1ccncc1C(C)=O,COc1ccn[c]c1C(C)=O + [H],109.3

substituent,molecule,product,bond dissociation enthalpy (kcal/mol)
methylthio,CSc1cocc1OC(C)=O,CSc1co[c]c1OC(C)=O + [H],120.8
isopropyl,CC(=O)Oc1cocc1C(C)C,CC(=O)Oc1[c]occ1C(C)C + [H],120.8
phenyl,CC(=O)Oc1cocc1-c1ccccc1,CC(=O)Oc1[c]occ1-c1ccccc1 + [H],120.9
acetamido,CC(=O)Nc1cocc1OC(C)=O,CC(=O)Nc1co[c]c1OC(C)=O + [H],121.2
carboxy,CC(=O)Oc1cocc1C(=O)O,CC(=O)Oc1[c]occ1C(=O)O + [H],121.8

Proton affinity

substituent,molecule,product,proton affinity (kcal/mol)
nitro,O=[N+]([O-])c1cccnc1OS(=O)(=O)O,O=[N+]([O-])c1ccc[nH+]c1OS(=O)(=O)O,200.8
chloro,O=S(=O)(O)Oc1ncccc1Cl,O=S(=O)(O)Oc1[nH+]cccc1Cl,205.7
carboxy,O=C(O)c1cccnc1OS(=O)(=O)O,O=C(O)c1ccc[nH+]c1OS(=O)(=O)O,209.6
vinyl,C=Cc1cccnc1OS(=O)(=O)O,C=Cc1ccc[nH+]c1OS(=O)(=O)O,210.2
dimethylamino,CN(C)c1cccnc1OS(=O)(=O)O,CN(C)c1ccc[nH+]c1OS(=O)(=O)O,215.4